## Torsional energies of O=C1C=CC[C@@H](c2ccc(F)cc2)C1, calculated (gas phase, the rest relaxed at each angle, atoms numbered as in the SMILES, hydrogens last, from a machine-learned potential, ±0.4 kJ/mol)

C5-C6-C7-C8 angle (degrees)  relative energy (kJ/mol)
0                            4.5
15                           3.2
30                           2.6
45                           1.3
60                           0.0
75                           0.3
90                           1.1
105                          1.6
120                          3.3
135                          6.4
150                          9.0
165                          7.6
180                          4.6
195                          3.2
210                          2.5
225                          1.1
240                          0.0
255                          0.2
270                          1.0
285                          1.6
300                          3.2
315                          6.7
330                          9.0
345                          7.2